# Conformers of CC(=O)Nc1cccc(N(C)C)c1 (calculated, gas phase, atoms numbered as in the SMILES, hydrogens last, from a machine-learned potential, ±0.1 kcal/mol)

conformer	shape	energy above the lowest (kcal/mol)
1	C1-C2-N4-C5 -178°; C2-N4-C5-C6 179°; C8-C9-N10-C11 164°	0.00
2	C1-C2-N4-C5 -177°; C2-N4-C5-C6 177°; C8-C9-N10-C11 -163°	0.06
3	C1-C2-N4-C5 -178°; C2-N4-C5-C6 -4°; C8-C9-N10-C11 163°	1.20
4	C1-C2-N4-C5 -1°; C2-N4-C5-C6 50°; C8-C9-N10-C11 -165°	2.71
5	C1-C2-N4-C5 -2°; C2-N4-C5-C6 -133°; C8-C9-N10-C11 17°	2.79